Calculated tautomeric equilibria (gas phase, 298.15 K, from a machine-learned potential, ±0.7 kcal/mol):

tautomer A: tautomer B; ΔH (A to B) (kcal/mol); ΔG (A to B) (kcal/mol)
NC(Cc1ccccc1)C(=O)OCC=O: NC(Cc1ccccc1)=C(O)OCC=O; 22.9; 23.1
NC(Cc1ccccc1)C(=O)OCC=O: N=C(Cc1ccccc1)C(O)OC=CO; 23.8; 23.6
NC(Cc1ccccc1)C(=O)OCC=O: N=C(Cc1ccccc1)C(O)OCC=O; 18.7; 19.3
NC(Cc1ccccc1)C(=O)OCC=O: NC(=Cc1ccccc1)C(O)OCC=O; 19.5; 19.5
NC(Cc1ccccc1)C(=O)OCCO: NC(Cc1ccccc1)=C(O)OCCO; 25.7; 25.6
NC(Cc1ccccc1)C(=O)OCCO: NC(=Cc1ccccc1)C(O)OCCO; 21.4; 22.0
NC(Cc1ccccc1)C(=O)OCCO: N=C(Cc1ccccc1)C(O)OCCO; 17.5; 17.9
NC(Cc1ccccc1)C(=O)OCF: NC(=Cc1ccccc1)C(O)OCF; 16.7; 16.7
NC(Cc1ccccc1)C(=O)OCF: NC(Cc1ccccc1)=C(O)OCF; 20.2; 20.2
NC(Cc1ccccc1)C(=O)OCF: N=C(Cc1ccccc1)C(O)OCF; 14.6; 14.6